**Enthalpies of isomers of C5H2BrF3N2O2 (computed, isolated molecules, 298.15 K, ±0.6 kcal/mol)**

| isomer | enthalpy above the lowest of these (kcal/mol) |
| --- | --- |
| O=C(O)n1c(Br)nc(C(F)F)c1F | 0.0 |
| FC(F)(F)O/C=C/c1nnoc1Br | 42.7 |